## Conformers (computed, isolated molecules, atoms numbered as in the SMILES, hydrogens last, ±0.004 eV)

### O=S(=O)(Nc1ncsn1)c1c[nH]nn1

{"conformer": "1", "shape": "O1-S2-N4-C5 171°; S2-N4-C5-N6 -171°; O1-S2-C10-C11 133°", "delta_e_ev": 0.000}
{"conformer": "2", "shape": "O1-S2-N4-C5 -55°; S2-N4-C5-N6 5°; O1-S2-C10-C11 -4°", "delta_e_ev": 0.035}
{"conformer": "3", "shape": "O1-S2-N4-C5 -160°; S2-N4-C5-N6 -36°; O1-S2-C10-C11 -13°", "delta_e_ev": 0.164}
{"conformer": "4", "shape": "O1-S2-N4-C5 169°; S2-N4-C5-N6 -149°; O1-S2-C10-C11 62°", "delta_e_ev": 0.184}

### CC(C)(C)C(=O)c1cnc(S)nn1

{"conformer": "1", "shape": "C1-C2-C5-O6 0°; C2-C5-C7-C8 180°; N9-C10-S11-H24 -180°", "delta_e_ev": 0.000}
{"conformer": "2", "shape": "C1-C2-C5-O6 2°; C2-C5-C7-C8 177°; N9-C10-S11-H24 0°", "delta_e_ev": 0.015}

### C=C/C=C/[C@@H](CC)OC=C

{"conformer": "1", "shape": "C1-C2-C3-C4 180°; C3-C4-C5-C6 -112°; C4-C5-C6-C7 -173°; C4-C5-O8-C9 81°; C5-O8-C9-C10 -6°", "delta_e_ev": 0.000}
{"conformer": "2", "shape": "C1-C2-C3-C4 -179°; C3-C4-C5-C6 110°; C4-C5-C6-C7 -66°; C4-C5-O8-C9 76°; C5-O8-C9-C10 0°", "delta_e_ev": 0.002}
{"conformer": "3", "shape": "C1-C2-C3-C4 179°; C3-C4-C5-C6 117°; C4-C5-C6-C7 -178°; C4-C5-O8-C9 69°; C5-O8-C9-C10 179°", "delta_e_ev": 0.033}
{"conformer": "4", "shape": "C1-C2-C3-C4 179°; C3-C4-C5-C6 118°; C4-C5-C6-C7 -65°; C4-C5-O8-C9 67°; C5-O8-C9-C10 175°", "delta_e_ev": 0.038}
{"conformer": "5", "shape": "C1-C2-C3-C4 -180°; C3-C4-C5-C6 12°; C4-C5-C6-C7 -179°; C4-C5-O8-C9 80°; C5-O8-C9-C10 -1°", "delta_e_ev": 0.055}

### C=C/C=C\[C@@H](CC)OC=C

{"conformer": "1", "shape": "C1-C2-C3-C4 179°; C3-C4-C5-C6 105°; C4-C5-C6-C7 -67°; C4-C5-O8-C9 75°; C5-O8-C9-C10 -1°", "delta_e_ev": 0.000}
{"conformer": "2", "shape": "C1-C2-C3-C4 -178°; C3-C4-C5-C6 103°; C4-C5-C6-C7 -74°; C4-C5-O8-C9 159°; C5-O8-C9-C10 1°", "delta_e_ev": 0.046}
{"conformer": "3", "shape": "C1-C2-C3-C4 -180°; C3-C4-C5-C6 112°; C4-C5-C6-C7 -179°; C4-C5-O8-C9 70°; C5-O8-C9-C10 -177°", "delta_e_ev": 0.059}
{"conformer": "4", "shape": "C1-C2-C3-C4 -180°; C3-C4-C5-C6 -83°; C4-C5-C6-C7 -173°; C4-C5-O8-C9 73°; C5-O8-C9-C10 -3°", "delta_e_ev": 0.061}
{"conformer": "5", "shape": "C1-C2-C3-C4 -39°; C3-C4-C5-C6 107°; C4-C5-C6-C7 -176°; C4-C5-O8-C9 78°; C5-O8-C9-C10 0°", "delta_e_ev": 0.094}

### COc1ccc(-c2nccc(CF)n2)cc1

{"conformer": "1", "shape": "C1-O2-C3-C4 -180°; C5-C6-C7-N8 179°; C10-C11-C12-F13 0°", "delta_e_ev": 0.000}
{"conformer": "2", "shape": "C1-O2-C3-C4 1°; C5-C6-C7-N8 180°; C10-C11-C12-F13 1°", "delta_e_ev": 0.002}

### COC(=O)/C=C/[C@@H](N)O

{"conformer": "1", "shape": "C1-O2-C3-O4 1°; O2-C3-C5-C6 180°; C5-C6-C7-N8 -135°; C6-C7-N8-H16 178°; C6-C7-O9-H18 -62°", "delta_e_ev": 0.000}
{"conformer": "2", "shape": "C1-O2-C3-O4 0°; O2-C3-C5-C6 179°; C5-C6-C7-N8 18°; C6-C7-N8-H16 -173°; C6-C7-O9-H18 172°", "delta_e_ev": 0.022}
{"conformer": "3", "shape": "C1-O2-C3-O4 0°; O2-C3-C5-C6 178°; C5-C6-C7-N8 13°; C6-C7-N8-H16 -177°; C6-C7-O9-H18 56°", "delta_e_ev": 0.032}
{"conformer": "4", "shape": "C1-O2-C3-O4 0°; O2-C3-C5-C6 -2°; C5-C6-C7-N8 126°; C6-C7-N8-H16 62°; C6-C7-O9-H18 58°", "delta_e_ev": 0.042}
{"conformer": "5", "shape": "C1-O2-C3-O4 0°; O2-C3-C5-C6 178°; C5-C6-C7-N8 15°; C6-C7-N8-H16 -78°; C6-C7-O9-H18 -170°", "delta_e_ev": 0.047}